## Vibrations, computed (gas phase, harmonic)

### CC#C[C@@H]1C(=O)NC(=O)[C@@H]1C#N, C8H6N2O2

Vibrational wavenumbers, cm⁻¹: 27, 32, 57, 103, 131, 136, 202, 257, 296, 369, 396, 426, 451, 480, 547, 603, 644, 669, 713, 751, 792, 886, 918, 996, 1056, 1058, 1072, 1182, 1203, 1214, 1264, 1316, 1344, 1356, 1381, 1420, 1489, 1490, 1822, 1864, 2308, 2328, 3055, 3067, 3098, 3133, 3133, 3620
Zero-point energy: 335.9 kJ/mol
Entropy at 298.15 K (vibrations below 60 cm^-1 counted as 60): 449.9 J/(mol K)
Rotational constants (GHz): 1.118, 0.860, 0.563

### FC(F)(F)c1ccc([C@@H]2[C@@H]3CCC[C@@H]32)cc1, C13H13F3

Vibrational wavenumbers, cm⁻¹: 11, 47, 65, 101, 120, 180, 230, 243, 269, 286, 374, 402, 415, 456, 493, 511, 584, 586, 614, 639, 685, 694, 728, 774, 778, 792, 823, 860, 860, 878, 889, 901, 978, 979, 993, 995, 1019, 1034, 1041, 1088, 1096, 1101, 1113, 1125, 1153, 1174, 1192, 1200, 1203, 1225, 1255, 1265, 1316, 1324, 1336, 1337, 1340, 1357, 1371, 1377, 1437, 1446, 1496, 1497, 1518, 1562, 1622, 1667, 3043, 3044, 3074, 3084, 3085, 3121, 3132, 3176, 3186, 3187, 3187, 3208, 3209
Zero-point energy: 611.6 kJ/mol
Entropy at 298.15 K (vibrations below 60 cm^-1 counted as 60): 478.8 J/(mol K)
Rotational constants (GHz): 1.368, 0.259, 0.255